Relaxed molecules, calculated positions (pm). Atoms in the order of the SMILES, hydrogens last

atom	x (pm)	y (pm)	z (pm)
C1	127.1	-80.7	-269.9
O2	214.5	8.0	-202.5
C3	197.9	4.0	-64.3
C4	73.4	74.9	-16.0
O5	-5.1	133.2	-86.7
C6	51.4	74.3	135.4
O7	145.3	70.7	211.2
C8	-92.6	82.7	179.6
C9	-165.8	-37.2	122.6
N10	-300.4	-35.7	135.7
O11	-105.0	-129.4	71.2
H12	150.2	-73.0	-375.7
H13	22.6	-54.0	-253.7
H14	143.6	-183.5	-236.6
H15	283.8	52.4	-17.8
H16	193.9	-98.7	-25.6
H17	-136.9	175.3	142.6
H18	-96.3	81.4	288.4
H19	-348.9	45.8	167.6
H20	-352.9	-110.9	94.8

SMILES: COCC(=O)C(=O)CC(N)=O

---

atom	x (pm)	y (pm)	z (pm)
C1	243.4	25.5	-238.0
C2	184.1	-75.8	-173.6
N3	54.5	-79.3	-123.8
C4	-20.7	44.0	-110.4
C5	-76.0	88.6	-242.7
C6	-74.0	214.5	-285.5
C7	-136.7	21.0	-12.3
C8	-89.9	-23.6	123.6
C9	-24.8	66.0	208.6
C10	23.0	24.8	332.3
C11	6.5	-107.2	373.1
C12	-58.6	-197.3	289.7
C13	-106.5	-155.3	165.8
H14	343.9	12.4	-274.5
H15	193.7	119.1	-257.9
H16	237.7	-168.5	-158.5
H17	45.8	-139.7	-43.5
H18	43.6	123.7	-70.4
H19	-122.8	10.8	-302.1
H20	-119.1	243.2	-379.3
H21	-25.9	292.5	-227.6
H22	-204.1	-53.6	-54.9
H23	-192.2	114.5	-4.4
H24	-11.6	168.8	177.4
H25	73.1	95.6	396.8
H26	43.9	-139.4	469.3
H27	-72.3	-299.9	320.8
H28	-157.9	-225.7	101.4

SMILES: C=CN[C@@H](C=C)Cc1ccccc1

---

atom	x (pm)	y (pm)	z (pm)
N1	416.5	172.2	9.2
C2	332.0	205.3	-91.2
O3	323.8	316.5	-139.0
C4	249.5	89.3	-146.9
C5	177.3	9.2	-41.5
O6	243.2	-49.8	46.2
C7	33.9	3.2	-45.9
C8	-35.4	-69.4	47.0
O9	25.6	-136.9	143.0
C10	-182.4	-81.5	48.8
C11	-242.7	-181.8	124.3
C12	-381.3	-192.0	123.3
N13	-461.3	-110.5	54.3
C14	-402.4	-13.9	-16.8
C15	-265.0	4.7	-23.0
H16	405.8	83.6	55.6
H17	466.3	246.9	54.2
H18	180.7	131.3	-219.6
H19	318.1	21.4	-197.8
H20	-18.6	54.9	-124.3
H21	122.9	-121.2	129.9
H22	-182.8	-250.4	182.1
H23	-430.4	-269.5	180.6
H24	-468.6	52.0	-71.4
H25	-224.9	86.3	-81.2

SMILES: NC(=O)CC(=O)/C=C(\O)c1ccncc1

---

atom	x (pm)	y (pm)	z (pm)
C1	143.2	254.0	104.8
S2	66.3	155.7	-25.2
C3	44.0	-1.0	64.4
C4	181.7	-61.5	87.0
O5	264.9	-27.4	167.5
N6	197.2	-162.8	-5.7
C7	83.4	-190.1	-79.6
O8	76.5	-269.0	-170.1
C9	-29.4	-106.1	-20.8
C10	-129.2	-60.6	-126.2
C11	-261.6	-16.2	-66.5
O12	-247.5	80.0	36.8
H13	76.9	261.1	190.8
H14	158.5	352.9	62.6
H15	238.4	211.0	134.3
H16	-5.7	19.9	158.8
H17	284.3	-211.6	-19.3
H18	-81.1	-173.1	48.8
H19	-147.1	-144.5	-193.6
H20	-86.0	19.2	-186.9
H21	-311.8	-101.3	-20.5
H22	-326.5	21.6	-146.1
H23	-189.4	149.7	4.8

SMILES: CS[C@@H]1C(=O)NC(=O)[C@@H]1CCO